Geometry, computed (gas phase, Å, at the energy minimum)

**C[C@H]1SCCC[C@@H]1NN, C6H14N2S**

23
C[C@H]1SCCC[C@@H]1NN
H -0.7598 1.8668 0.9547
H -1.3513 -0.2809 -0.1850
H 0.3863 -2.9440 0.6528
C 0.3129 -2.5092 -0.3428
H -0.6973 -1.6357 1.7518
C 1.1936 1.2269 -1.8213
H 1.2696 1.6529 -2.8209
H 2.1678 1.3272 -1.3388
H -1.4072 0.7765 2.8577
C -0.0157 1.3064 0.3873
H 1.0090 -3.0479 -0.9841
H 1.6074 -0.8669 0.1726
C 0.6486 -1.0227 -0.3285
C 0.1179 1.9180 -1.0012
N -0.5544 -0.6369 1.7530
H 0.3643 2.9780 -0.9067
N -1.6852 -0.0984 2.4372
H -0.8342 1.8501 -1.5314
H -0.6953 -2.6705 -0.7258
S 0.8337 -0.5238 -2.0638
C -0.4062 -0.1674 0.3741
H -2.4353 0.1057 1.7803
H 0.9308 1.3957 0.9287

Rotational constants (GHz): 1.978, 1.109, 0.757

**C[C@H]1SCCCC[C@H]1S[C@H](N)[C@H]1CCN([Si](C)(C)C)[C@@](N)(F)O1, C15H32FN3OS2Si**

55
C[C@H]1SCCCC[C@H]1S[C@H](N)[C@H]1CCN([Si](C)(C)C)[C@@](N)(F)O1
H 1.2173 3.8831 -3.4148
C 0.9458 2.8360 -3.5594
H 3.9559 3.0213 -2.2463
H 4.2366 1.3138 -1.8802
H -1.9066 -2.5070 3.0244
H 2.2724 3.4049 0.8218
H -4.7860 -2.9416 -0.0766
H 2.8319 1.5424 2.3130
H -1.5567 -3.6236 1.7330
Si 1.8126 1.7451 -2.3209
H -3.3373 -3.5814 -1.8194
C 3.6547 2.0027 -2.4936
C -2.8314 -3.2956 -0.8978
F -0.7274 1.7279 -1.2243
C -3.4046 -2.4866 1.4872
C 0.3708 0.3479 2.9626
N 1.4052 2.2319 -0.6911
H -1.0008 1.5552 3.8713
C 2.3785 2.4069 0.3856
O -0.1528 1.2795 0.8202
H -0.2316 4.1686 -0.4968
H 3.9306 1.8215 -3.5343
H 2.3726 0.3596 1.0726
N -0.9470 0.6079 3.5174
H 0.5049 -3.0023 -1.4390
H 0.5444 2.3923 2.4004
H -0.1385 -3.8596 -0.0371
H -0.1016 -0.8199 -0.4080
H 1.8212 -0.3132 -3.6693
C 0.0722 2.2064 -0.1990
H -0.1369 2.7475 -3.4842
H -4.0583 -2.7716 2.3136
H -1.1308 -0.0261 4.2837
H 1.9148 -0.7001 -1.9520
S 0.4868 -1.3685 2.3797
N -0.3575 3.4872 0.2375
C -0.6243 -1.7295 -0.1160
H -1.5297 -0.5846 1.4490
H 0.3665 -0.2507 -2.6733
H 1.2326 -2.7798 0.1595
H 1.1755 0.3809 3.7090
C -1.9439 -2.6219 1.9418
H -3.9670 -4.3514 0.5635
H -3.6017 -1.4319 1.2894
C 0.7255 1.4144 1.9335
H 1.2349 2.5551 -4.5741
H -2.0367 -4.0234 -0.7451
C 1.4369 -0.0444 -2.6827
C 2.1669 1.3562 1.4670
C -1.0269 -1.5443 1.3496
C -3.8177 -3.3086 0.2688
H 3.3799 2.3349 -0.0278
S -2.0598 -1.6970 -1.2401
H -1.3266 3.4513 0.5225
C 0.2923 -2.9178 -0.3747

Rotational constants (GHz): 0.305, 0.160, 0.131

**C[C@H]1SCCCC[C@H]1S[C@H](N)[C@@H]1CCN([Si](C)(C)C)[C@@](N)(F)O1, C15H32FN3OS2Si**

55
C[C@H]1SCCCC[C@H]1S[C@H](N)[C@@H]1CCN([Si](C)(C)C)[C@@](N)(F)O1
C -0.4187 -1.9615 2.6927
H -4.2580 -1.3846 1.8135
C -1.5086 2.8096 -0.2099
H 1.7091 1.9508 -2.8295
H 2.7007 -2.4781 0.2255
C -1.4591 -2.1577 1.5970
H 5.1647 -1.4037 -1.7916
H 3.1241 -2.3365 -3.8167
S -2.4026 -0.4490 3.9855
C -3.0780 0.3244 2.4509
C -4.3996 -0.3447 2.1015
C 2.2794 -2.5250 -0.7772
H 2.7735 -0.6751 -4.2727
C 2.4871 -1.4784 -3.5931
H -0.8329 -0.8027 0.0235
C -0.1907 2.3775 -0.8413
Si 2.7289 -1.0240 -1.7964
H -0.6933 2.3196 -2.9251
H 0.9505 0.4899 -3.4544
H -1.1770 0.8757 1.6249
C -0.3143 1.6414 -2.1582
H 4.7928 0.2767 -2.1823
H -0.4154 -2.8608 3.3111
C -2.0774 0.3674 1.2932
S -2.7573 1.4742 -0.0049
H 4.7015 -0.2772 -0.5089
N 1.6283 0.3136 -1.4908
H 1.4594 -1.7679 -3.8175
N 2.2010 0.1799 0.7652
H -2.3959 -2.4367 2.0791
H -2.5126 -1.2678 -0.0271
H -4.8803 0.1869 1.2787
H 1.4756 -0.4588 1.0642
C 1.0496 1.1142 -2.5721
H -1.2847 3.2066 0.7801
H 2.6603 -3.4268 -1.2610
H 0.4006 3.2883 -0.9765
C -0.6623 -0.7483 3.5953
H 0.5859 -1.8881 2.2633
H -1.0141 0.8133 -2.0440
H -3.2798 1.3600 2.7234
C 1.6848 1.0097 -0.2691
C 4.5146 -0.5623 -1.5428
F 2.5732 2.0930 -0.3644
O 0.4615 1.5485 0.1250
H 2.4514 0.7672 1.5500
H -2.4040 3.4966 -1.9044
H -2.8913 4.2554 -0.5526
H -1.1604 -3.0137 0.9873
N -2.0831 3.8631 -1.0166
H -0.1958 -0.9005 4.5684
C -1.7086 -0.9798 0.6541
H -5.0733 -0.3227 2.9569
H -0.2249 0.1598 3.1837
H 1.1956 -2.6308 -0.6930

Rotational constants (GHz): 0.296, 0.150, 0.120

**C[C@H]1SCCCC[C@H]1S[C@@H](N)[C@H]1CCN([Si](C)(C)C)[C@](N)(F)O1, C15H32FN3OS2Si**

55
C[C@H]1SCCCC[C@H]1S[C@@H](N)[C@H]1CCN([Si](C)(C)C)[C@](N)(F)O1
C -0.5248 2.5486 1.3834
H 4.6421 -3.9967 -3.8648
H -2.3664 4.7314 2.7240
H -5.1354 1.5057 2.2336
H -1.2835 3.9544 3.8859
H 0.2211 2.1173 2.0631
C -1.8333 0.5606 1.0458
H -3.7248 0.4577 0.4326
O -1.3364 0.4331 -0.2472
H -1.6839 1.0090 4.6473
H 0.6719 0.4144 0.1929
H -3.0290 0.0789 3.9874
H -1.5734 0.9273 -2.5338
H 0.2816 -2.4289 0.2520
H -0.6409 3.5952 1.6479
H 3.1684 -0.1841 -2.9786
C 1.3223 -2.6466 0.4895
H 3.4116 -5.4454 -2.2527
H 4.2451 -1.1188 -1.9572
S 1.5059 -4.0488 -1.8111
C 0.3328 0.7298 -1.9008
C -0.0268 0.9672 -0.4425
H -3.3370 1.3826 5.1432
H 2.2768 -0.5814 -0.7462
H 1.6867 -1.8564 1.1478
N -3.1402 0.0083 1.1250
C 3.9891 -3.5564 -3.1081
H -0.6874 2.9761 -0.7254
C -2.7159 1.0737 4.2999
H -5.2036 3.0155 3.1426
H 1.3690 -3.5942 1.0216
Si -2.8706 2.2900 2.8983
H -2.9586 4.2756 4.3165
C -4.6519 2.4703 2.3740
H 2.5002 -4.9982 -3.6894
H 0.9759 2.8399 -0.1295
C 3.3023 -1.1638 -2.5145
H 1.2938 1.2128 -2.0916
H 4.6232 -3.3810 -2.2362
C -2.3030 3.9666 3.4997
S 0.5347 -1.0581 -2.2804
C 2.1641 -2.7028 -0.7793
F -1.0235 -0.2702 1.8462
H -3.0838 -0.9773 0.9029
N -0.6685 1.3249 -2.7540
H 4.1222 -1.8201 -4.3618
C -0.0323 2.4294 -0.0487
H -0.4686 1.1162 -3.7227
C 3.4393 -2.2184 -3.6103
C 2.9414 -4.6103 -2.7707
N -1.8212 1.8810 1.5413
H 2.4768 -2.3645 -4.1059
H 3.1931 -2.9559 -0.5138
H -4.7315 3.0390 1.4462
C 2.1647 -1.3543 -1.5132

Rotational constants (GHz): 0.500, 0.094, 0.088